## Calculated bond dissociation enthalpy by substituent (gas phase, 298.15 K, machine-learned potential, ±0.03 eV)

substituent: molecule; product; bond dissociation enthalpy (eV)
cyclopropyl: NCC(CC1CC1)C1CC1; [CH2]N + [CH](CC1CC1)C1CC1; 3.436
H: CC(CN)C1CC1; C[CH]C1CC1 + [CH2]N; 3.449
amino: NCC(CN)C1CC1; [CH2]N + NC[CH]C1CC1; 3.457
cyanomethyl: N#CCCC(CN)C1CC1; N#CCC[CH]C1CC1 + [CH2]N; 3.473
4-aminophenyl: NCC(Cc1ccc(N)cc1)C1CC1; [CH2]N + Nc1ccc(C[CH]C2CC2)cc1; 3.483
methoxy: COCC(CN)C1CC1; COC[CH]C1CC1 + [CH2]N; 3.485
propynyl: CC#CCC(CN)C1CC1; CC#CC[CH]C1CC1 + [CH2]N; 3.511
phenoxy: NCC(COc1ccccc1)C1CC1; [CH2]N + [CH](COc1ccccc1)C1CC1; 3.512

H: COC(=O)C1C=CC1; COC(=O)C1[CH]C=C1 + [H]; 3.983
phenoxy: COC(=O)C1C=C(Oc2ccccc2)C1; COC(=O)C1[CH]C(Oc2ccccc2)=C1 + [H]; 4.016
4-fluorophenyl: COC(=O)C1C=C(c2ccc(F)cc2)C1; COC(=O)C1[CH]C(c2ccc(F)cc2)=C1 + [H]; 4.034
4-chlorophenyl: COC(=O)C1C=C(c2ccc(Cl)cc2)C1; COC(=O)C1[CH]C(c2ccc(Cl)cc2)=C1 + [H]; 4.037
dimethylamino: COC(=O)C1C=C(N(C)C)C1; COC(=O)C1[CH]C(N(C)C)=C1 + [H]; 4.038
2-furyl: COC(=O)C1C=C(c2ccco2)C1; COC(=O)C1[CH]C(c2ccco2)=C1 + [H]; 4.062

dimethylphosphino: CP(C)BCB(O)O; CP(C)[B]CB(O)O + [H]; 4.376
4-pyridyl: OB(O)CBc1ccncc1; OB(O)C[B]c1ccncc1 + [H]; 4.481
4-nitrophenyl: O=[N+]([O-])c1ccc(BCB(O)O)cc1; O=[N+]([O-])c1ccc([B]CB(O)O)cc1 + [H]; 4.490
H: BCB(O)O; [BH]CB(O)O + [H]; 4.511
4-methoxyphenyl: COc1ccc(BCB(O)O)cc1; COc1ccc([B]CB(O)O)cc1 + [H]; 4.532
4-chlorophenyl: OB(O)CBc1ccc(Cl)cc1; OB(O)C[B]c1ccc(Cl)cc1 + [H]; 4.534
propargyl: C#CCBCB(O)O; C#CC[B]CB(O)O + [H]; 4.539
dimethylamino: CN(C)BCB(O)O; CN(C)[B]CB(O)O + [H]; 4.559